Relaxed molecules: calculated positions (Å); atoms in the order of the SMILES, hydrogens last

Positions:
O1 2.053 -0.044 0.619
C2 1.115 -0.163 -0.439
C3 0.086 -1.289 -0.196
C4 -1.240 -0.595 0.184
C5 -0.878 0.864 0.384
F6 -0.378 1.023 1.693
C7 0.259 1.099 -0.586
H8 1.572 0.246 1.399
H9 1.717 -0.352 -1.325
H10 0.457 -1.938 0.594
H11 -0.038 -1.901 -1.089
H12 -1.707 -1.003 1.078
H13 -1.963 -0.664 -0.629
H14 -1.714 1.554 0.293
H15 -0.156 1.154 -1.594
H16 0.819 2.009 -0.384

SMILES: O[C@H]1CC[C@@H](F)C1

Positions:
C1 -1.309 3.522 0.361
C2 -0.435 2.370 0.785
O3 0.284 2.416 1.762
N4 -0.528 1.250 -0.004
C5 0.181 0.085 0.266
C6 0.100 -1.025 -0.483
C7 0.850 -2.225 -0.187
C8 0.770 -3.338 -0.932
S9 1.621 -4.845 -0.683
H10 -0.745 4.444 0.471
H11 -1.669 3.431 -0.661
H12 -2.166 3.571 1.032
H13 -1.137 1.272 -0.801
H14 0.811 0.159 1.141
H15 -0.550 -1.042 -1.352
H16 1.501 -2.203 0.680
H17 0.122 -3.373 -1.799
H18 2.299 -4.465 0.406

SMILES: CC(=O)N/C=C/C=C/S